Enthalpies of isomers (calculated, gas phase, 298.15 K)

**C12H15ClFN3O2S (±0.013 eV)**

| isomer | enthalpy above the lowest of these (eV) |
| --- | --- |
| COC(=O)[C@H]1CC[C@H](F)[C@]1(Sc1ccnnc1)[C@@H](N)Cl | 0.000 |
| COC(=O)[C@H]1CC[C@H](F)[C@@]1(Sc1ccnnc1)[C@@H](N)Cl | 0.025 |
| COC(=O)[C@H]1CC[C@H](F)[C@@]1(Sc1ccnnc1)[C@H](N)Cl | 0.051 |
| COC(=O)[C@H]1CC[C@H](F)[C@]1(Sc1ccnnc1)[C@H](N)Cl | 0.106 |

**C7H9NS (±0.018 eV)**

| isomer | enthalpy above the lowest of these (eV) |
| --- | --- |
| CSc1ncccc1C | 0.000 |
| SCNc1ccccc1 | 0.210 |
| CNc1cccc(S)c1 | 0.218 |
| c1cc2c(s1)CCCN2 | 0.257 |
| Cc1csc(C2CC2)n1 | 0.747 |
| C=CC[C@H](C=C)SC#N | 1.766 |

**C8H10O3 (±0.009 eV)**

| isomer | enthalpy above the lowest of these (eV) |
| --- | --- |
| C=C[C@H](C=O)O/C=C/C(C)=O | 0.000 |
| C=C[C@H](C=O)O/C=C\C(C)=O | 0.102 |

**C17H27FO2 (±0.013 eV)**

| isomer | enthalpy above the lowest of these (eV) |
| --- | --- |
| CC(=O)[C@H]1CC[C@]1(F)CC(=O)[C@H]1CCCC[C@H](C)CC1 | 0.000 |
| CC(=O)[C@H]1CC[C@]1(F)CC(=O)[C@@H]1CCCC[C@@H](C)CC1 | 0.031 |
| CC(=O)[C@H]1CC[C@]1(F)CC(=O)[C@@H]1CCCC[C@H](C)CC1 | 0.042 |
| CC(=O)[C@H]1CC[C@]1(F)CC(=O)[C@H]1CCCC[C@@H](C)CC1 | 0.046 |

**C14H21BrN2O (±0.03 eV)**

| isomer | enthalpy above the lowest of these (eV) |
| --- | --- |
| CC[C@]1(N)CCCc2ccc(O)c(NC)c2[C@@H]1Br | 0.000 |
| C=Cc1c(C[C@H](C)OC(C)C)cc(Br)c(N)c1N | 0.579 |
| C=C[C@](C)(Br)c1cccc(CCOCN)c1NC | 1.477 |

**C10H14O2 (±0.01 eV)**

| isomer | enthalpy above the lowest of these (eV) |
| --- | --- |
| CC/C=C/C=C/C=C/C(=O)OC | 0.000 |
| CC/C=C/C=C/C=C\C(=O)OC | 0.059 |
| CC/C=C/C=C\C=C\C(=O)OC | 0.063 |
| CC/C=C/C=C\C=C/C(=O)OC | 0.150 |